Conformers, computed (gas phase, atoms numbered as in the SMILES, hydrogens last, ±0.1 kcal/mol)

C=C(C)CO/C=C\F

conformer  shape                                                   relative energy (kcal/mol)
1          C1-C2-C4-O5 -126°; C2-C4-O5-C6 66°; C4-O5-C6-C7 173°    0.00
2          C1-C2-C4-O5 124°; C2-C4-O5-C6 178°; C4-O5-C6-C7 1°      0.57
3          C1-C2-C4-O5 -10°; C2-C4-O5-C6 -78°; C4-O5-C6-C7 1°      0.71
4          C1-C2-C4-O5 -127°; C2-C4-O5-C6 -179°; C4-O5-C6-C7 163°  0.90
5          C1-C2-C4-O5 0°; C2-C4-O5-C6 -178°; C4-O5-C6-C7 -167°    1.04

CC(=O)O[C@@H]1CCC(=O)[C@@H](C2CC2)C1

conformer  shape                                                      relative energy (kcal/mol)
1          C1-C2-O4-C5 -180°; C2-O4-C5-C6 -158°; C8-C10-C11-C12 -88°  0.00
2          C1-C2-O4-C5 -180°; C2-O4-C5-C6 -82°; C8-C10-C11-C12 -148°  0.84
3          C1-C2-O4-C5 -180°; C2-O4-C5-C6 -157°; C8-C10-C11-C12 -78°  0.94
4          C1-C2-O4-C5 -180°; C2-O4-C5-C6 -158°; C8-C10-C11-C12 40°   1.89
5          C1-C2-O4-C5 179°; C2-O4-C5-C6 -81°; C8-C10-C11-C12 40°     1.89

CC(C)c1csc(S)n1

conformer  shape                                 relative energy (kcal/mol)
1          C1-C2-C4-C5 118°; S6-C7-S8-H18 -180°  0.00
2          C1-C2-C4-C5 118°; S6-C7-S8-H18 1°     0.27
3          C1-C2-C4-C5 63°; S6-C7-S8-H18 180°    1.57
4          C1-C2-C4-C5 62°; S6-C7-S8-H18 1°      1.91

O=[N+]([O-])c1ccc(CC=C=COC(F)(F)F)cc1

conformer  shape                                                                                              relative energy (kcal/mol)
1          O1-N2-C4-C5 -179°; C6-C7-C8-C9 117°; C7-C8-C9-C10 122°; C10-C11-O12-C13 4°; C11-O12-C13-F14 180°   0.00
2          O1-N2-C4-C5 -1°; C6-C7-C8-C9 112°; C7-C8-C9-C10 122°; C10-C11-O12-C13 7°; C11-O12-C13-F14 -61°     0.02
3          O1-N2-C4-C5 0°; C6-C7-C8-C9 99°; C7-C8-C9-C10 120°; C10-C11-O12-C13 -3°; C11-O12-C13-F14 62°       0.64
4          O1-N2-C4-C5 -179°; C6-C7-C8-C9 77°; C7-C8-C9-C10 -117°; C10-C11-O12-C13 174°; C11-O12-C13-F14 60°  0.83

O=C(/C=C/c1cccs1)OCCl

conformer  shape                                                                       relative energy (kcal/mol)
1          O1-C2-C3-C4 1°; C3-C4-C5-C6 180°; O1-C2-O10-C11 2°; C2-O10-C11-Cl12 86°     0.00
2          O1-C2-C3-C4 0°; C3-C4-C5-C6 180°; O1-C2-O10-C11 0°; C2-O10-C11-Cl12 180°    1.61
3          O1-C2-C3-C4 180°; C3-C4-C5-C6 180°; O1-C2-O10-C11 0°; C2-O10-C11-Cl12 180°  2.05
4          O1-C2-C3-C4 0°; C3-C4-C5-C6 1°; O1-C2-O10-C11 0°; C2-O10-C11-Cl12 180°      2.70
5          O1-C2-C3-C4 -180°; C3-C4-C5-C6 0°; O1-C2-O10-C11 0°; C2-O10-C11-Cl12 180°   3.12

C=C[C@@H]1CCO[C@@H]2NCCC[C@@H](NC)[C@@H]2O1

conformer  shape                                    relative energy (kcal/mol)
1          C1-C2-C3-C4 121°; C11-C12-N13-C14 63°    0.00
2          C1-C2-C3-C4 -111°; C11-C12-N13-C14 64°   0.24
3          C1-C2-C3-C4 123°; C11-C12-N13-C14 -166°  0.76
4          C1-C2-C3-C4 121°; C11-C12-N13-C14 63°    0.82
5          C1-C2-C3-C4 -112°; C11-C12-N13-C14 64°   0.85